## Enthalpies of homolysis (computed, gas phase, 298.15 K, ±0.02 eV)

### CC(=O)OCC=CC[N+](=O)[O-]

{"bond": "C-H", "radicals_formed": "CC(=O)OCC=[C]C[N+](=O)[O-] + [H]", "enthalpy_of_homolysis_ev": 4.763}
{"bond": "C-H", "radicals_formed": "CC(=O)OC[C]=CC[N+](=O)[O-] + [H]", "enthalpy_of_homolysis_ev": 4.762}
{"bond": "C-C", "radicals_formed": "[CH]=CCOC(C)=O + [CH2][N+](=O)[O-]", "enthalpy_of_homolysis_ev": 4.390}
{"bond": "C-C", "radicals_formed": "[CH2]OC(C)=O + [CH]=CC[N+](=O)[O-]", "enthalpy_of_homolysis_ev": 4.377}
{"bond": "C-O", "radicals_formed": "C[C]=O + [O]CC=CC[N+](=O)[O-]", "enthalpy_of_homolysis_ev": 4.348}
{"bond": "C-H", "radicals_formed": "[CH2]C(=O)OCC=CC[N+](=O)[O-] + [H]", "enthalpy_of_homolysis_ev": 4.276}
{"bond": "C-C", "radicals_formed": "[CH3] + O=[C]OCC=CC[N+](=O)[O-]", "enthalpy_of_homolysis_ev": 4.121}
{"bond": "C-H", "radicals_formed": "CC(=O)OCC=C[CH][N+](=O)[O-] + [H]", "enthalpy_of_homolysis_ev": 3.651}
{"bond": "C-H", "radicals_formed": "CC(=O)O[CH]C=CC[N+](=O)[O-] + [H]", "enthalpy_of_homolysis_ev": 3.608}
{"bond": "C-O", "radicals_formed": "CC([O])=O + [CH2]C=CC[N+](=O)[O-]", "enthalpy_of_homolysis_ev": 3.190}
{"bond": "C-N", "radicals_formed": "[CH2]C=CCOC(C)=O + O=[N+][O-]", "enthalpy_of_homolysis_ev": 1.996}

### CC(C)(C)CC=CCBr

{"bond": "C-H", "radicals_formed": "CC(C)(C)C[C]=CCBr + [H]", "enthalpy_of_homolysis_ev": 4.682}
{"bond": "C-H", "radicals_formed": "CC(C)(C)CC=[C]CBr + [H]", "enthalpy_of_homolysis_ev": 4.665}
{"bond": "C-C", "radicals_formed": "[CH2]C(C)(C)C + [CH]=CCBr", "enthalpy_of_homolysis_ev": 4.457}
{"bond": "C-H", "radicals_formed": "[CH2]C(C)(C)CC=CCBr + [H]", "enthalpy_of_homolysis_ev": 4.446}
{"bond": "C-C", "radicals_formed": "[CH]=CCC(C)(C)C + [CH2]Br", "enthalpy_of_homolysis_ev": 4.411}
{"bond": "C-H", "radicals_formed": "CC(C)(C)[CH]C=CCBr + [H]", "enthalpy_of_homolysis_ev": 3.796}
{"bond": "C-C", "radicals_formed": "[CH3] + C[C](C)CC=CCBr", "enthalpy_of_homolysis_ev": 3.796}
{"bond": "C-H", "radicals_formed": "CC(C)(C)CC=C[CH]Br + [H]", "enthalpy_of_homolysis_ev": 3.771}
{"bond": "C-C", "radicals_formed": "C[C](C)C + [CH2]C=CCBr", "enthalpy_of_homolysis_ev": 3.113}
{"bond": "C-Br", "radicals_formed": "[CH2]C=CCC(C)(C)C + [Br]", "enthalpy_of_homolysis_ev": 2.459}

### CC(C)(C)CC=CCC(=O)N=[N+]=[N-]

{"bond": "C-H", "radicals_formed": "CC(C)(C)CC=[C]CC(=O)N=[N+]=[N-] + [H]", "enthalpy_of_homolysis_ev": 4.753}
{"bond": "C-H", "radicals_formed": "CC(C)(C)C[C]=CCC(=O)N=[N+]=[N-] + [H]", "enthalpy_of_homolysis_ev": 4.694}
{"bond": "C-H", "radicals_formed": "[CH2]C(C)(C)CC=CCC(=O)N=[N+]=[N-] + [H]", "enthalpy_of_homolysis_ev": 4.454}
{"bond": "C-C", "radicals_formed": "[CH2]C(C)(C)C + [CH]=CCC(=O)N=[N+]=[N-]", "enthalpy_of_homolysis_ev": 4.429}
{"bond": "C-C", "radicals_formed": "[CH]=CCC(C)(C)C + [CH2]C(=O)N=[N+]=[N-]", "enthalpy_of_homolysis_ev": 4.181}
{"bond": "C-C", "radicals_formed": "[CH3] + C[C](C)CC=CCC(=O)N=[N+]=[N-]", "enthalpy_of_homolysis_ev": 3.801}
{"bond": "C-H", "radicals_formed": "CC(C)(C)[CH]C=CCC(=O)N=[N+]=[N-] + [H]", "enthalpy_of_homolysis_ev": 3.721}
{"bond": "C-H", "radicals_formed": "CC(C)(C)CC=C[CH]C(=O)N=[N+]=[N-] + [H]", "enthalpy_of_homolysis_ev": 3.451}
{"bond": "C-N", "radicals_formed": "CC(C)(C)CC=CC[C]=O + [N]=[N+]=[N-]", "enthalpy_of_homolysis_ev": 3.390}
{"bond": "C-C", "radicals_formed": "[CH2]C=CCC(C)(C)C + [N-]=[N+]=N[C]=O", "enthalpy_of_homolysis_ev": 3.257}
{"bond": "C-C", "radicals_formed": "C[C](C)C + [CH2]C=CCC(=O)N=[N+]=[N-]", "enthalpy_of_homolysis_ev": 3.161}

### CC(C)(C)CC=CCC(=O)O

{"bond": "C-H", "radicals_formed": "CC(C)(C)CC=[C]CC(=O)O + [H]", "enthalpy_of_homolysis_ev": 4.783}
{"bond": "O-H", "radicals_formed": "CC(C)(C)CC=CCC([O])=O + [H]", "enthalpy_of_homolysis_ev": 4.732}
{"bond": "C-O", "radicals_formed": "CC(C)(C)CC=CC[C]=O + [OH]", "enthalpy_of_homolysis_ev": 4.728}
{"bond": "C-H", "radicals_formed": "CC(C)(C)C[C]=CCC(=O)O + [H]", "enthalpy_of_homolysis_ev": 4.673}
{"bond": "C-H", "radicals_formed": "[CH2]C(C)(C)CC=CCC(=O)O + [H]", "enthalpy_of_homolysis_ev": 4.429}
{"bond": "C-C", "radicals_formed": "[CH2]C(C)(C)C + [CH]=CCC(=O)O", "enthalpy_of_homolysis_ev": 4.421}
{"bond": "C-C", "radicals_formed": "[CH]=CCC(C)(C)C + [CH2]C(=O)O", "enthalpy_of_homolysis_ev": 4.214}
{"bond": "C-H", "radicals_formed": "CC(C)(C)[CH]C=CCC(=O)O + [H]", "enthalpy_of_homolysis_ev": 3.833}
{"bond": "C-C", "radicals_formed": "[CH3] + C[C](C)CC=CCC(=O)O", "enthalpy_of_homolysis_ev": 3.799}
{"bond": "C-H", "radicals_formed": "CC(C)(C)CC=C[CH]C(=O)O + [H]", "enthalpy_of_homolysis_ev": 3.496}
{"bond": "C-C", "radicals_formed": "[CH2]C=CCC(C)(C)C + O=[C]O", "enthalpy_of_homolysis_ev": 3.372}
{"bond": "C-C", "radicals_formed": "C[C](C)C + [CH2]C=CCC(=O)O", "enthalpy_of_homolysis_ev": 3.149}